## Electron affinities of radicals (computed, gas phase, 298.15 K, machine-learned potential, ±0.02 eV)

radical,anion,electron affinity (eV)
[NH]c1c(Br)noc1O,[NH-]c1c(Br)noc1O,1.743
Nc1c(Br)noc1[O],Nc1c(Br)noc1[O-],2.428